## Computed geometry (gas phase, Å, at the energy minimum)

33
C14H13F3OS2
H 0.6738 2.6223 -2.2383
H 2.6261 0.9257 1.7566
C 1.0343 1.2266 -0.6492
C -0.9104 0.3430 0.4202
C 2.3273 -2.0512 -0.5017
C 0.4804 0.3959 0.3226
F -1.3391 3.3642 -3.2275
C 1.3417 -0.4411 1.2374
C 3.2608 -2.9225 0.2689
H 4.3381 -2.9428 0.2124
H -3.8165 1.7211 -0.3372
H 2.0100 -3.7001 1.9456
C -3.2049 0.8345 -0.1845
C 0.2283 1.9798 -1.4945
H -3.5466 0.0670 -0.8831
F -2.9499 1.9727 -2.9062
H -4.1830 -0.3080 1.4100
C -1.1573 1.9085 -1.3826
C -2.0331 2.7279 -2.2830
C -3.3176 0.3290 1.2513
H 2.9304 -2.2101 2.3054
C -1.7386 1.0879 -0.4215
H 2.5739 -1.2954 -1.2319
F -2.7123 3.6630 -1.5982
H 2.1099 1.2883 -0.7321
S 2.3334 -3.7807 -1.0275
H 0.4202 -2.2673 0.6102
H 0.8694 -0.4632 2.2278
C 1.4286 -1.8742 0.7327
C 2.4121 -2.7782 1.5353
S -1.8100 -0.6432 1.5677
O 2.6646 0.0635 1.3370
H -3.3439 1.1571 1.9578
SMILES: O[C@@H](c1ccc(C(F)(F)F)c2c1SCC2)[C@@H]1C[C@H]2S[C@@H]12

22
C7H12O2S
C 1.4530 0.4809 0.0717
O -0.7943 -3.2295 -2.3378
H 2.0764 2.4277 0.5190
H 2.1188 1.3092 1.8713
S -0.6167 -2.2211 -1.3356
O -0.8243 -2.5296 0.0466
C -1.6270 -0.8335 -1.7462
H -1.4386 -0.5443 -2.7762
C 1.5375 1.6092 0.9971
H -0.0875 0.7259 3.1119
H 0.2659 2.9647 2.0620
H 1.6776 -2.4583 -1.2856
C 1.0549 -1.5973 -1.5325
H -2.6518 -1.1776 -1.6295
C 1.3154 -0.4588 -0.6719
C -0.6173 1.0042 2.2003
H -0.4157 2.3837 0.5556
H -1.6072 1.3582 2.4839
C 0.1469 2.0772 1.4393
H -0.7362 0.1009 1.6018
H 1.1823 -1.3683 -2.5898
H -1.4121 -0.0235 -1.0554
SMILES: CCCC#CCS(C)(=O)=O

44
C16H20FN5OS
H -3.3911 -1.3221 2.5893
H 1.9698 -1.6783 -6.0231
C -2.9233 0.7804 2.7097
H 2.2936 -1.4540 -2.2337
S 1.0829 -0.7392 5.2813
H -2.2607 0.7954 5.5382
H -1.2818 -1.5240 3.7745
C -1.6943 -0.1198 5.3611
H 3.5970 0.1327 -5.4356
N 0.0567 1.1592 6.5333
C -0.6388 -0.1249 1.7128
H -4.0868 -0.5889 4.0578
C -3.2579 -0.5599 3.3548
H -3.2258 1.6348 3.3114
H 0.4517 -1.8508 -5.1319
H -2.1051 -0.8836 6.0246
H 1.4775 0.6762 -6.5339
C 0.9028 -0.6530 -0.8404
H -1.5576 1.1705 0.4369
C 3.1267 0.2346 -4.4567
C 0.9816 0.7954 -5.5706
N -0.6234 0.9880 -1.6920
O 0.1274 -1.0529 1.9055
H 3.6558 -0.4158 -3.7611
C -0.0544 0.8533 -2.8944
H 1.0657 1.8426 -5.2795
C -0.2804 0.1564 5.7582
H -0.0736 0.5572 -5.7067
H -0.8219 1.3221 3.2416
N 2.0750 0.2744 6.1810
C 1.0054 -0.0037 -3.1726
N -0.8101 0.4984 0.5190
H -0.4820 1.4744 -3.6682
C -1.4167 0.4839 2.8719
N 1.3942 1.1915 6.7524
F -3.4090 0.9943 1.4341
C 1.5021 -1.5726 -5.0433
H 3.2525 1.2637 -4.1202
C 1.4721 -0.7635 -2.0964
H 1.2455 -1.2332 -0.0013
H 1.9823 -2.2765 -4.3640
C -1.8138 -0.5855 3.9191
C 1.6407 -0.1287 -4.5492
C -0.1505 0.2515 -0.6936
SMILES: CC(C)(C)c1ccc(NC(=O)[C@@H]2[C@@H](Cc3nnns3)C[C@@H]2F)nc1

44
C16H20FN5OS
H 0.7871 1.0526 -3.6674
H 1.0658 -0.6125 -5.1945
N -0.6525 1.1520 0.3932
H -2.2485 -1.0349 2.7702
C 3.5174 0.1626 -4.2034
H 4.2125 -1.8839 -2.5253
H -3.1931 3.3946 2.3513
H 4.1206 -0.1766 -5.0466
H -1.2010 1.8978 -0.0089
C 2.6219 -0.9783 -3.7072
H 2.5063 -1.8573 -1.0382
H 2.2896 -1.7819 -5.6883
H 1.0908 -0.9376 0.7690
C 0.8919 0.5731 -2.7020
C 3.5100 -2.1556 -3.3137
C 0.2080 0.5305 -0.5271
C 1.8434 -1.0327 -1.2548
C 1.7848 -0.4884 -2.5342
H 2.9193 -3.0069 -2.9737
H -4.8500 1.5047 2.1744
N 0.1227 1.0761 -1.7408
C 1.6970 -1.4282 -4.8436
F -2.7018 2.9613 0.4698
C 1.0539 -0.5312 -0.2266
O -0.1511 0.0417 2.3151
H 4.1890 0.4986 -3.4132
C -2.7216 -0.4772 3.5755
H -1.1157 2.4063 3.1516
C -3.7924 1.3313 1.9998
N -2.5806 -0.9251 5.9761
H 4.0887 -2.4758 -4.1799
N -0.4824 -0.8397 6.7211
H -3.6532 0.6012 1.2012
C -0.7791 0.9063 1.7177
H 2.9286 1.0177 -4.5339
C -2.8799 0.9867 3.1990
H -3.2027 1.5454 4.0781
H -3.7149 -0.8923 3.7483
N -1.7135 -1.0215 7.0166
S -0.2839 -0.5230 5.0902
H 1.0485 -2.2406 -4.5149
C -2.8823 2.5270 1.7730
C -1.9629 -0.6597 4.8496
C -1.7345 1.7937 2.4975
SMILES: CC(C)(C)c1ccc(NC(=O)[C@@H]2[C@H](Cc3nnns3)C[C@@H]2F)nc1

44
C16H20FN5OS
H -1.5064 4.7901 -3.4815
N 1.6785 0.3663 0.7362
H -1.6499 3.3810 -4.5727
H 2.1328 -4.8085 3.0663
H -3.3319 3.8484 -2.1839
H 2.1253 -4.1095 1.4413
C 2.0660 -2.6445 3.0440
C -1.3343 1.8081 -0.5760
C 1.5008 -2.5525 4.4654
H 3.8911 -1.5704 3.5545
C -1.5595 3.7050 -3.5402
H 1.7358 -1.5869 4.9135
H -1.3033 3.8987 -0.9349
C -0.5079 -0.4814 1.2366
C 0.3581 0.4161 0.6100
C 1.7168 -4.0124 2.4473
H 4.0481 -2.6207 2.1387
C 3.5860 -2.5231 3.1213
H -4.0208 2.1427 -3.7322
C -0.4374 3.0801 -2.7117
C -1.3957 2.9808 -1.5194
H -0.1095 2.1115 -3.0894
N -2.0450 0.7829 -4.7492
C -3.3207 1.8677 -2.9434
C 1.4497 -1.5533 2.1818
H -0.5854 -2.1763 2.5169
H 1.9342 -3.3360 5.0884
H 3.9780 -3.3198 3.7537
H 0.6997 2.0017 -0.5988
N -1.0702 -1.0981 -4.0498
N -1.2640 -0.2903 -5.0228
C -2.4521 0.7860 -3.5003
C 0.0638 -1.4667 2.0217
S -1.8548 -0.5706 -2.6666
H 0.6385 -4.1587 2.3897
C 2.1989 -0.5959 1.5050
H 0.4185 -2.6767 4.4763
C -2.5788 3.1373 -2.5137
O -2.3415 1.2402 -0.1819
H 3.2771 -0.5858 1.5724
H -1.5728 -0.3949 1.1074
N -0.0666 1.4602 -0.2258
H -3.8809 1.4837 -2.0948
F 0.6918 3.8446 -2.4994
SMILES: CC(C)(C)c1ccc(NC(=O)[C@@H]2[C@H](Cc3nnns3)C[C@H]2F)nc1

18
C4H8BN3O2
N -0.1990 -0.7586 1.2353
B 1.6618 2.1946 0.8015
H -0.7517 -3.1548 -0.2070
H -2.1019 -0.7542 -1.5477
C -0.7115 -0.4218 0.0079
O 2.3990 2.2681 1.9274
C -1.1389 -2.6337 -1.0805
H -1.9000 -3.2577 -1.5460
H -0.2171 1.3524 -1.2667
H -2.5609 -1.4343 0.0027
N 0.7386 1.0709 0.6183
H 2.3433 3.8109 -0.0046
H -0.3204 -2.5056 -1.7879
C -0.1143 0.7427 -0.3883
H 2.2103 1.5213 2.5067
C -1.7193 -1.2817 -0.6739
N 0.6631 0.1329 1.5959
O 1.7189 3.1085 -0.1930
SMILES: CCc1cn(B(O)O)nn1